Computed conformers (isolated molecules, atoms numbered as in the SMILES, hydrogens last, ±0.1 kcal/mol)

**C=C[C@H](O/C=C\c1ccc(OC)cc1)[S@](C)=O**

conformer	shape	ΔE (kcal/mol)
1	C1-C2-C3-O4 -5°; C2-C3-O4-C5 164°; C3-O4-C5-C6 161°; C5-C6-C7-C8 5°; C9-C10-O11-C12 0°	0.00
2	C1-C2-C3-O4 -6°; C2-C3-O4-C5 166°; C3-O4-C5-C6 153°; C5-C6-C7-C8 13°; C9-C10-O11-C12 1°	0.01
3	C1-C2-C3-O4 -161°; C2-C3-O4-C5 167°; C3-O4-C5-C6 157°; C5-C6-C7-C8 12°; C9-C10-O11-C12 179°	0.91
4	C1-C2-C3-O4 11°; C2-C3-O4-C5 155°; C3-O4-C5-C6 -174°; C5-C6-C7-C8 167°; C9-C10-O11-C12 0°	2.37
5	C1-C2-C3-O4 27°; C2-C3-O4-C5 163°; C3-O4-C5-C6 179°; C5-C6-C7-C8 -168°; C9-C10-O11-C12 179°	2.54

**C=C[C@H](O/C=C\c1ccc(OC)cc1)[S@@](C)=O**

conformer	shape	ΔE (kcal/mol)
1	C1-C2-C3-O4 -5°; C2-C3-O4-C5 125°; C3-O4-C5-C6 150°; C5-C6-C7-C8 6°; C9-C10-O11-C12 -1°	0.00
2	C1-C2-C3-O4 2°; C2-C3-O4-C5 84°; C3-O4-C5-C6 -166°; C5-C6-C7-C8 -3°; C9-C10-O11-C12 -1°	0.31
3	C1-C2-C3-O4 1°; C2-C3-O4-C5 87°; C3-O4-C5-C6 -163°; C5-C6-C7-C8 -1°; C9-C10-O11-C12 180°	0.39
4	C1-C2-C3-O4 -11°; C2-C3-O4-C5 -68°; C3-O4-C5-C6 -158°; C5-C6-C7-C8 175°; C9-C10-O11-C12 1°	0.72
5	C1-C2-C3-O4 -129°; C2-C3-O4-C5 165°; C3-O4-C5-C6 148°; C5-C6-C7-C8 -21°; C9-C10-O11-C12 0°	1.51

**C=C[C@H]1NCCO1**

conformer	shape	ΔE (kcal/mol)
1	C1-C2-C3-N4 -118°	0.00
2	C1-C2-C3-N4 -124°	0.25
3	C1-C2-C3-N4 22°	0.55
4	C1-C2-C3-N4 128°	1.68
5	C1-C2-C3-N4 122°	2.33

**C[C@H](c1ccc(C#N)cc1)c1nnn(C(C)(C)C)n1**

conformer	shape	ΔE (kcal/mol)
1	C1-C2-C3-C4 -70°; C1-C2-C11-N12 40°; N13-N14-C15-C16 -1°	0.00
2	C1-C2-C3-C4 108°; C1-C2-C11-N12 -145°; N13-N14-C15-C16 -5°	0.33

**Cc1ccc([C@H]2CC[C@@H]2c2ccc(C)cc2)cc1**

conformer	shape	ΔE (kcal/mol)
1	C4-C5-C6-C7 -56°; C8-C9-C10-C11 -154°	0.00
2	C4-C5-C6-C7 -166°; C8-C9-C10-C11 -48°	0.01
3	C4-C5-C6-C7 146°; C8-C9-C10-C11 -178°	0.11
4	C4-C5-C6-C7 -128°; C8-C9-C10-C11 -123°	0.48
5	C4-C5-C6-C7 -36°; C8-C9-C10-C11 -35°	2.55

**FC/N=C/CC1CC1**

conformer	shape	ΔE (kcal/mol)
1	F1-C2-N3-C4 0°; N3-C4-C5-C6 -120°; C4-C5-C6-C7 -82°	0.00
2	F1-C2-N3-C4 0°; N3-C4-C5-C6 -119°; C4-C5-C6-C7 150°	0.13
3	F1-C2-N3-C4 0°; N3-C4-C5-C6 4°; C4-C5-C6-C7 156°	0.37
4	F1-C2-N3-C4 -1°; N3-C4-C5-C6 -104°; C4-C5-C6-C7 45°	1.28